**Enthalpies of isomers (computed, isolated molecules, 298.15 K, ±1.1 kJ/mol)**

C10H8N2O

{"isomer": "C#C[C@H]1NC(=O)[C@@H]1c1ccncc1", "relative_enthalpy_kj_per_mol": 0}
{"isomer": "C#C[C@H]1NC(=O)[C@H]1c1ccncc1", "relative_enthalpy_kj_per_mol": 2}

C11H23N3O2S2

{"isomer": "CN[C@H]1CNCCC[C@H]1NS(=O)(=O)[C@@H]1CCCS1", "relative_enthalpy_kj_per_mol": 0}
{"isomer": "CN[C@H]1CNCCC[C@@H]1NS(=O)(=O)[C@@H]1CCCS1", "relative_enthalpy_kj_per_mol": 14}
{"isomer": "CN[C@H]1CNCCC[C@@H]1NS(=O)(=O)[C@H]1CCCS1", "relative_enthalpy_kj_per_mol": 18}
{"isomer": "CN[C@H]1CNCCC[C@H]1NS(=O)(=O)[C@H]1CCCS1", "relative_enthalpy_kj_per_mol": 18}